**Calculated geometry (isolated molecules, Å, at the energy minimum)**

27
C8H14ClOPS2
H 0.79 -3.49 1.30
H -0.77 -1.53 -1.24
P -0.92 1.38 -1.50
H -2.03 -1.60 0.03
C 0.09 -1.48 0.80
C 2.61 -0.22 1.45
H -3.18 0.61 -1.91
H 3.12 -0.27 0.49
S 1.81 -2.91 -0.80
H 2.80 -3.71 -0.39
H -1.11 3.25 0.08
H -0.56 3.77 -1.53
H 3.24 0.26 2.19
O 1.42 0.54 1.33
H -3.18 1.94 -0.73
C -1.04 -1.24 -0.22
C 0.63 -0.13 0.39
H 0.57 2.96 -0.42
C -2.73 1.57 -1.65
C -0.47 3.00 -0.76
S 2.38 -1.93 2.06
C 1.16 -2.56 0.86
H -0.33 -1.39 1.80
Cl -1.73 0.86 1.41
H 1.18 -0.23 -0.55
C -0.80 0.30 -0.02
H -2.94 2.27 -2.46

Structure: CP(C)[C@@]1(Cl)C[C@H]2[C@@H](S)SCO[C@@H]21

25
C7H15ClNP
H 1.04 -2.57 1.45
H 1.64 -0.29 1.28
H 1.12 2.11 1.45
H -0.21 -3.73 1.01
C 1.34 0.25 0.38
H -0.65 -2.29 1.95
H -0.87 2.63 -0.21
C -0.01 -2.67 1.16
H -2.51 -1.48 -1.40
H 1.25 3.59 -0.52
H -2.35 -3.06 -0.66
H -1.64 0.72 -1.30
C -0.57 0.86 -1.12
H 1.69 2.23 -1.54
C -0.12 -0.04 0.04
Cl -1.13 0.41 1.49
H 1.94 -0.13 -0.45
N -0.29 2.27 -0.96
H 2.69 1.91 0.69
C 1.62 1.75 0.55
H -2.62 -1.64 0.36
H -0.04 0.51 -2.02
C 1.11 2.52 -0.66
P -0.30 -1.83 -0.44
C -2.12 -2.01 -0.53

Structure: CP(C)[C@@]1(Cl)CCCNC1

22
C6H13ClNP
H -3.01 -0.83 1.22
Cl 0.41 -1.27 1.36
C -0.80 -1.09 -1.06
P 1.10 0.97 -0.63
H 1.95 1.04 1.68
H -0.99 -0.46 -1.94
H -0.15 -1.91 -1.34
C -0.19 -0.18 0.03
C -2.60 -0.45 0.29
H -1.33 0.83 1.58
N -2.06 -1.56 -0.51
H -3.40 0.04 -0.26
C 1.67 1.77 0.92
H 2.26 -0.83 -1.77
C -1.43 0.54 0.54
H 2.53 2.40 0.69
H -1.85 -2.33 0.11
H -1.57 1.45 -0.05
C 2.49 -0.18 -0.93
H 2.72 -0.78 -0.05
H 0.88 2.41 1.31
H 3.37 0.41 -1.20

Structure: CP(C)[C@@]1(Cl)CCNC1

30
C10H13ClFN2OPS
H -1.57 -0.32 -3.43
H 2.65 0.19 -2.81
C -0.16 -1.00 -4.91
C -0.78 0.52 -0.98
C -0.02 -0.87 4.09
H 1.77 1.23 3.14
H 0.83 2.01 4.44
N 1.09 -1.14 -5.34
C -1.28 -1.11 1.04
H -0.04 -0.61 5.15
C -0.53 -0.42 -3.70
F -1.73 1.27 -1.65
C -0.57 1.12 0.40
P -0.60 0.58 3.14
H 0.99 -1.17 3.81
C 0.82 1.71 3.39
H -0.70 -1.71 3.95
C 1.81 -0.15 -3.40
H -1.50 1.60 0.69
O 0.41 0.62 -1.69
H -0.92 -1.38 -5.59
N 2.08 -0.70 -4.57
S -1.37 -1.19 -0.77
H 0.70 2.61 2.78
H -0.97 -2.08 1.41
C -0.29 -0.00 1.40
H 0.23 1.86 0.36
H -2.26 -0.86 1.44
Cl 1.39 -0.63 1.14
C 0.51 0.02 -2.91

Structure: CP(C)[C@@]1(Cl)CS[C@](F)(Oc2ccnnc2)C1